## Computed effects of one substituent (isolated molecules, 298.15 K, machine-learned potential, ±0.6 kcal/mol)

### Bond dissociation enthalpy

{"substituent": "2-hydroxyethyl", "molecule": "O=C(CBr)CCO", "product": "O=[C]CCO + [CH2]Br", "bond_dissociation_enthalpy_kcal_per_mol": 82.0}
{"substituent": "H", "molecule": "O=CCBr", "product": "[CH]=O + [CH2]Br", "bond_dissociation_enthalpy_kcal_per_mol": 80.8}
{"substituent": "allyl", "molecule": "C=CCC(=O)CBr", "product": "C=CC[C]=O + [CH2]Br", "bond_dissociation_enthalpy_kcal_per_mol": 81.1}
{"substituent": "aminomethyl", "molecule": "NCC(=O)CBr", "product": "NC[C]=O + [CH2]Br", "bond_dissociation_enthalpy_kcal_per_mol": 80.5}
{"substituent": "acetoxy", "molecule": "CC(=O)OC(=O)CBr", "product": "CC(=O)O[C]=O + [CH2]Br", "bond_dissociation_enthalpy_kcal_per_mol": 86.0}

{"substituent": "hydroxymethyl", "molecule": "OCc1c[nH]c2cc(Cc3ccccc3)ccc12", "product": "OCC1=C[N]c2cc(Cc3ccccc3)ccc21 + [H]", "bond_dissociation_enthalpy_kcal_per_mol": 91.4}
{"substituent": "amino", "molecule": "Nc1c[nH]c2cc(Cc3ccccc3)ccc12", "product": "NC1=C[N]c2cc(Cc3ccccc3)ccc21 + [H]", "bond_dissociation_enthalpy_kcal_per_mol": 80.0}
{"substituent": "cyano", "molecule": "N#Cc1c[nH]c2cc(Cc3ccccc3)ccc12", "product": "N#CC1=C[N]c2cc(Cc3ccccc3)ccc21 + [H]", "bond_dissociation_enthalpy_kcal_per_mol": 92.4}
{"substituent": "methylthio", "molecule": "CSc1c[nH]c2cc(Cc3ccccc3)ccc12", "product": "CSC1=C[N]c2cc(Cc3ccccc3)ccc21 + [H]", "bond_dissociation_enthalpy_kcal_per_mol": 85.3}
{"substituent": "ethynyl", "molecule": "C#Cc1c[nH]c2cc(Cc3ccccc3)ccc12", "product": "C#CC1=C[N]c2cc(Cc3ccccc3)ccc21 + [H]", "bond_dissociation_enthalpy_kcal_per_mol": 88.1}

### Loss of hydrogen from the alcohol

{"substituent": "mercapto", "molecule": "OCC(CS)c1cccs1", "product": "O=CC(CS)c1cccs1 + [H][H]", "reaction_enthalpy_kcal_per_mol": 18.2}
{"substituent": "4-methylphenyl", "molecule": "Cc1ccc(CC(CO)c2cccs2)cc1", "product": "Cc1ccc(CC(C=O)c2cccs2)cc1 + [H][H]", "reaction_enthalpy_kcal_per_mol": 18.7}
{"substituent": "propynyl", "molecule": "CC#CCC(CO)c1cccs1", "product": "CC#CCC(C=O)c1cccs1 + [H][H]", "reaction_enthalpy_kcal_per_mol": 18.9}
{"substituent": "acetamido", "molecule": "CC(=O)NCC(CO)c1cccs1", "product": "CC(=O)NCC(C=O)c1cccs1 + [H][H]", "reaction_enthalpy_kcal_per_mol": 21.5}
{"substituent": "vinyl", "molecule": "C=CCC(CO)c1cccs1", "product": "C=CCC(C=O)c1cccs1 + [H][H]", "reaction_enthalpy_kcal_per_mol": 18.7}